Geometry and vibrations (computed, gas phase, Å, at the energy minimum):

NC(=O)c1cccc(/C=C\Oc2ccccc2)c1, C15H13NO2

Harmonic vibrations (cm^-1): 19, 28, 36, 54, 84, 128, 146, 175, 208, 273, 286, 352, 376, 402, 413, 421, 426, 489, 502, 510, 540, 572, 602, 622, 630, 702, 705, 719, 739, 757, 770, 786, 833, 842, 863, 915, 926, 937, 941, 951, 983, 1002, 1004, 1016, 1018, 1043, 1082, 1091, 1100, 1114, 1147, 1172, 1186, 1187, 1227, 1262, 1286, 1323, 1325, 1351, 1353, 1385, 1442, 1466, 1492, 1520, 1530, 1624, 1630, 1641, 1647, 1650, 1707, 1755, 3171, 3176, 3187, 3191, 3194, 3197, 3204, 3208, 3215, 3216, 3235, 3600, 3733
Zero-point energy: 645.8 kJ/mol
Entropy at 298.15 K (vibrations below 60 cm^-1 counted as 60): 524.3 J/(mol K)
Rotational constants (GHz): 0.763, 0.211, 0.172

31
NC(=O)c1cccc(/C=C\Oc2ccccc2)c1 C15H13NO2
N 2.3730 -0.7378 -2.3903
C 3.1636 -1.4340 -1.5221
O 4.1378 -2.0583 -1.8988
C 2.7509 -1.4039 -0.0833
C 3.7060 -1.7641 0.8654
C 3.3724 -1.7489 2.2122
C 2.0929 -1.3823 2.6092
C 1.1173 -1.0247 1.6711
C -0.2073 -0.6490 2.1637
C -1.2633 -0.1782 1.4906
O -1.2834 -0.0415 0.1317
C -2.1635 0.8752 -0.3964
C -2.6729 0.5895 -1.6579
C -3.5338 1.4942 -2.2634
C -3.8879 2.6738 -1.6137
C -3.3655 2.9483 -0.3565
C -2.4943 2.0540 0.2602
C 1.4659 -1.0458 0.3144
H 2.7190 -0.6552 -3.3293
H 1.7557 -0.0236 -2.0537
H 4.6896 -2.0541 0.5264
H 4.1080 -2.0233 2.9548
H 1.8382 -1.3756 3.6610
H -0.3649 -0.7567 3.2287
H -2.1884 0.0759 1.9912
H -2.3934 -0.3363 -2.1396
H -3.9349 1.2736 -3.2424
H -4.5610 3.3735 -2.0866
H -3.6242 3.8676 0.1490
H -2.0632 2.2809 1.2245
H 0.7118 -0.8132 -0.4200

c1n[nH]nc1OC[C@@]12CCCC[C@@H]1CCOC2, C12H19N3O2

Harmonic vibrations (cm^-1): 27, 40, 78, 100, 123, 159, 180, 205, 231, 243, 290, 344, 356, 365, 408, 423, 424, 466, 504, 515, 552, 577, 629, 698, 723, 741, 784, 809, 833, 839, 862, 885, 914, 922, 944, 969, 979, 1004, 1017, 1020, 1032, 1043, 1066, 1086, 1107, 1122, 1152, 1162, 1162, 1172, 1185, 1201, 1208, 1254, 1257, 1263, 1282, 1292, 1300, 1310, 1329, 1344, 1360, 1369, 1376, 1381, 1383, 1393, 1399, 1412, 1415, 1425, 1440, 1488, 1491, 1497, 1499, 1504, 1509, 1513, 1520, 1522, 1599, 2981, 2984, 2997, 3018, 3033, 3034, 3036, 3038, 3043, 3068, 3080, 3082, 3092, 3094, 3101, 3107, 3113, 3290, 3699
Zero-point energy: 824.8 kJ/mol
Entropy at 298.15 K (vibrations below 60 cm^-1 counted as 60): 503.9 J/(mol K)
Rotational constants (GHz): 0.866, 0.275, 0.241

36
c1n[nH]nc1OC[C@@]12CCCC[C@@H]1CCOC2 C12H19N3O2
C -4.1762 1.8076 -0.4233
N -5.3569 1.1953 -0.4538
N -5.0491 -0.0792 -0.3197
N -3.7532 -0.3723 -0.2014
C -3.1841 0.8250 -0.2664
O -1.8680 1.0414 -0.1894
C -1.0684 -0.1409 -0.0716
C 0.3980 0.2572 -0.0167
C 0.6725 1.1269 1.2281
C 1.0849 0.2799 2.4240
C 2.4294 -0.4082 2.1542
C 2.5894 -0.7689 0.6688
C 1.2292 -1.0515 0.0349
C 1.3235 -1.7190 -1.3418
C 1.6387 -0.7276 -2.4453
O 0.6841 0.3186 -2.4584
C 0.7716 1.0648 -1.2626
H -4.0851 2.8735 -0.5122
H -5.7503 -0.7950 -0.3110
H -1.3552 -0.6745 0.8383
H -1.2706 -0.7853 -0.9270
H -0.2114 1.7241 1.4511
H 1.4772 1.8347 1.0059
H 0.3122 -0.4678 2.6184
H 1.1480 0.8933 3.3226
H 3.2455 0.2483 2.4597
H 2.5082 -1.3095 2.7636
H 3.2387 -1.6388 0.5592
H 3.0792 0.0487 0.1351
H 0.7094 -1.7527 0.6979
H 0.3756 -2.2010 -1.5865
H 2.0841 -2.5029 -1.3166
H 1.5921 -1.2025 -3.4230
H 2.6427 -0.3022 -2.3181
H 0.0996 1.9141 -1.3685
H 1.7947 1.4463 -1.1482

CC(C)(COC(F)(F)F)c1cnncc1C(F)(F)S(=O)(=O)CBr, C11H12BrF5N2O3S

Harmonic vibrations (cm^-1): 11, 14, 32, 41, 46, 56, 75, 97, 117, 132, 163, 165, 193, 207, 208, 216, 238, 243, 269, 285, 302, 320, 339, 356, 381, 396, 410, 439, 439, 444, 469, 512, 540, 550, 577, 594, 624, 634, 647, 686, 695, 724, 758, 783, 800, 830, 872, 896, 929, 937, 959, 968, 978, 1018, 1030, 1056, 1082, 1104, 1126, 1145, 1161, 1182, 1185, 1190, 1196, 1231, 1245, 1252, 1283, 1285, 1309, 1327, 1351, 1362, 1407, 1408, 1424, 1425, 1462, 1490, 1499, 1505, 1508, 1528, 1530, 1567, 1599, 3045, 3057, 3081, 3097, 3124, 3129, 3142, 3181, 3183, 3214, 3231, 3248
Zero-point energy: 632.8 kJ/mol
Entropy at 298.15 K (vibrations below 60 cm^-1 counted as 60): 664.7 J/(mol K)
Rotational constants (GHz): 0.235, 0.162, 0.111

35
CC(C)(COC(F)(F)F)c1cnncc1C(F)(F)S(=O)(=O)CBr C11H12BrF5N2O3S
C -0.4288 -2.5906 1.5008
C -0.0063 -1.4889 0.5196
C 0.6698 -2.1907 -0.6681
C -1.2848 -0.7497 0.1200
O -2.1527 -1.6986 -0.5324
C -3.1034 -1.1453 -1.2895
F -3.8569 -2.1077 -1.7871
F -2.5970 -0.4415 -2.3160
F -3.8839 -0.3036 -0.6056
C 0.9744 -0.4956 1.1609
C 1.4559 -0.7793 2.4523
N 2.3472 -0.0777 3.1422
N 2.8726 1.0150 2.6029
C 2.4745 1.3654 1.3896
C 1.5384 0.6631 0.6115
C 1.2711 1.3561 -0.7030
F 2.4203 1.7967 -1.2410
F 0.6589 0.6167 -1.6494
S 0.1771 2.8338 -0.4022
O 0.9956 3.8708 0.1289
O -0.9613 2.3357 0.3071
C -0.4304 3.2683 -2.0224
Br 0.9024 3.9575 -3.2093
H 0.4144 -3.2162 1.7879
H -0.8924 -2.1844 2.3995
H -1.1583 -3.2264 1.0051
H -0.0062 -2.9381 -1.0778
H 1.5680 -2.6990 -0.3179
H 0.9506 -1.5101 -1.4634
H -1.1012 0.0697 -0.5583
H -1.7887 -0.3631 1.0058
H 1.1002 -1.6452 2.9840
H 2.9278 2.2677 1.0061
H -0.8997 2.3933 -2.4598
H -1.1673 4.0424 -1.8207

O=C(F)CCC(=O)Cc1ccccc1, C11H11FO2

Harmonic vibrations (cm^-1): 12, 28, 38, 55, 73, 87, 206, 236, 284, 313, 366, 410, 447, 474, 498, 526, 591, 628, 635, 658, 713, 754, 778, 808, 845, 862, 908, 932, 966, 990, 1000, 1008, 1019, 1050, 1056, 1101, 1128, 1150, 1174, 1200, 1210, 1223, 1227, 1266, 1311, 1333, 1364, 1390, 1414, 1452, 1457, 1474, 1488, 1533, 1633, 1653, 1773, 1891, 3051, 3056, 3074, 3101, 3120, 3126, 3172, 3172, 3188, 3198, 3210
Zero-point energy: 517.8 kJ/mol
Entropy at 298.15 K (vibrations below 60 cm^-1 counted as 60): 482.6 J/(mol K)
Rotational constants (GHz): 1.786, 0.298, 0.290

25
O=C(F)CCC(=O)Cc1ccccc1 C11H11FO2
O 3.5287 -0.9230 1.7314
C 2.9885 -1.9741 1.6736
F 3.6604 -3.1055 1.9661
C 1.5637 -2.2701 1.3254
C 0.8355 -1.0168 0.8883
C 1.3587 -0.4999 -0.4389
O 2.0118 -1.2047 -1.1747
C 1.0000 0.9264 -0.8038
C -0.4921 1.1420 -0.7861
C -1.2854 0.5411 -1.7653
C -2.6660 0.6941 -1.7494
C -3.2727 1.4513 -0.7515
C -2.4909 2.0537 0.2266
C -1.1078 1.8976 0.2087
H 1.5666 -3.0206 0.5368
H 1.0997 -2.7224 2.2021
H -0.2303 -1.2187 0.7639
H 0.9172 -0.2289 1.6377
H 1.4175 1.1272 -1.7886
H 1.4823 1.5865 -0.0798
H -0.8146 -0.0481 -2.5422
H -3.2675 0.2252 -2.5152
H -4.3464 1.5720 -0.7392
H -2.9549 2.6451 1.0031
H -0.5021 2.3707 0.9712